Computed bonds broken and formed (isolated molecules, 298.15 K, bond dissociation enthalpies in kcal/mol, ±0.6 kcal/mol)

O=C(O)C1CN(C(F)(F)F)CCO1 + C -> CC1CN(C(F)(F)F)CCO1 + O=CO; broken C-C in O=C(O)C1CN(C(F)(F)F)CCO1 88.3, C-H in C 104.7; formed C-C in CC1CN(C(F)(F)F)CCO1 90.4, C-H in O=CO 98.4; ΔH 193.0 - 188.8 = 4.2 kcal/mol

NC(Br)CCc1ccc(F)cc1 + ClCl -> NC(Br)CC(Cl)c1ccc(F)cc1 + Cl; broken C-H in NC(Br)CCc1ccc(F)cc1 88.5, Cl-Cl in ClCl 57.8; formed C-Cl in NC(Br)CC(Cl)c1ccc(F)cc1 72.7, H-Cl in Cl 103.0; ΔH 146.3 - 175.7 = -29.4 kcal/mol